Computed positions (pm), molecules relaxed and distorted. Atoms in the order of the SMILES, hydrogens last

Clc1ccc(/C=N/Cc2cccs2)cc1

Relaxed:
25
positions
Cl -38.3 272.0 -549.4
C -2.8 179.2 -407.7
C -107.6 122.6 -335.5
C -79.3 48.6 -222.0
C 52.8 30.9 -180.2
C 84.6 -46.1 -59.3
N -5.4 -102.4 10.5
C 37.5 -173.7 129.5
C -30.3 -118.4 251.2
C 24.0 -97.1 374.7
C -70.6 -47.6 468.8
C -194.5 -32.2 414.0
S -197.0 -76.9 248.7
C 156.1 88.5 -254.0
C 129.0 162.9 -368.2
H -209.3 137.2 -368.5
H -158.7 4.1 -163.8
H 190.6 -52.0 -32.0
H 9.8 -278.5 116.2
H 146.0 -169.0 144.7
H 127.9 -116.3 397.3
H -47.3 -24.0 571.5
H -284.0 4.9 461.3
H 258.7 75.3 -222.0
H 208.6 207.8 -425.9

1058 zJ higher:
25
positions
Cl -41.6 278.6 -546.3
C -2.3 181.9 -408.3
C -112.8 132.2 -355.8
C -88.8 43.2 -215.9
C 48.2 34.8 -172.9
C 77.3 -37.1 -65.7
N -10.1 -104.2 8.1
C 44.8 -169.3 126.9
C -35.4 -132.7 249.3
C 25.9 -111.7 368.7
C -74.2 -49.1 478.6
C -204.1 -41.4 409.4
S -181.8 -79.5 246.0
C 162.2 85.1 -255.1
C 137.6 163.3 -358.8
H -215.4 140.1 -359.6
H -156.9 -0.3 -176.2
H 191.3 -47.2 -23.0
H 12.9 -287.0 124.0
H 137.9 -166.4 134.5
H 123.5 -117.9 404.9
H -50.9 -28.4 574.2
H -283.7 2.9 459.8
H 248.5 81.5 -210.7
H 204.2 205.3 -424.6

Fc1ccc([C@H]2OCOO2)cc1

293 zJ higher:
19
positions
F -402.7 -54.8 128.4
C -278.9 -30.1 90.4
C -248.5 97.8 42.7
C -124.7 135.0 0.0
C -19.6 37.9 -1.9
C 118.9 63.6 -54.9
O 221.0 11.2 23.4
C 303.9 -42.7 -60.8
O 269.8 1.3 -182.5
O 123.3 4.5 -171.1
C -44.0 -102.2 55.7
C -178.3 -126.1 102.9
H -325.5 161.0 32.5
H -109.6 228.6 -41.0
H 132.4 170.0 -57.0
H 296.7 -157.6 -61.9
H 412.7 -21.0 -41.6
H 30.2 -168.2 59.2
H -197.7 -217.8 141.8

Relaxed:
19
positions
F -399.3 -54.2 132.3
C -275.4 -25.7 89.3
C -250.1 100.0 38.0
C -121.1 128.4 -5.7
C -21.1 32.2 2.2
C 115.6 63.3 -49.2
O 218.4 8.2 30.9
C 310.1 -48.7 -60.3
O 276.8 5.2 -186.0
O 131.8 0.5 -175.3
C -49.7 -93.7 54.6
C -177.8 -123.6 98.8
H -329.3 173.1 33.0
H -98.5 226.2 -46.0
H 131.9 170.9 -60.2
H 299.2 -157.2 -60.4
H 411.9 -17.4 -38.0
H 28.8 -167.4 61.6
H -202.6 -220.1 140.3

C=CCCOCC(=O)OC

Relaxed:
22
positions
C -156.3 13.1 -381.0
C -64.3 -60.8 -319.3
C -82.8 -123.8 -184.9
C 14.3 -66.7 -83.5
O -2.7 -138.1 37.9
C 81.4 -93.6 139.6
C 38.0 38.6 200.3
O -57.1 103.9 167.0
O 122.4 72.8 299.0
C 90.2 195.9 364.6
H -253.0 30.8 -335.8
H -137.7 57.0 -477.9
H 31.6 -76.6 -367.6
H -66.4 -231.6 -190.8
H -184.6 -107.7 -149.4
H 117.6 -78.4 -118.5
H -5.4 39.6 -68.1
H 185.1 -83.1 105.7
H 80.2 -168.2 218.9
H 92.9 278.1 293.8
H 165.7 208.7 441.2
H -9.0 190.2 408.8

189 zJ higher:
22
positions
C -155.9 14.8 -382.1
C -64.2 -61.2 -320.7
C -83.7 -123.8 -179.7
C 12.4 -60.2 -85.0
O -5.7 -143.9 36.2
C 86.1 -88.8 143.3
C 34.3 37.6 198.1
O -58.6 105.1 167.3
O 128.4 69.8 302.7
C 91.2 199.8 363.7
H -252.6 30.1 -344.8
H -136.2 58.0 -481.8
H 31.9 -79.0 -370.5
H -63.5 -230.6 -187.4
H -185.4 -106.5 -146.1
H 117.1 -75.0 -118.8
H 0.2 36.7 -75.8
H 188.9 -84.2 107.9
H 80.5 -163.1 224.2
H 83.1 280.5 291.8
H 168.0 202.4 445.5
H -16.4 191.1 404.4

N#CCCC(=O)/C=C/C(=O)O

73 zJ higher:
18
positions
N -85.5 -492.9 -84.7
C -58.6 -400.0 -21.4
C -25.2 -280.6 56.0
C -28.8 -155.6 -30.8
C 6.6 -32.1 48.1
O 34.2 -37.1 166.2
C 6.1 96.3 -27.3
C 36.9 211.4 32.9
C 35.7 338.1 -43.8
O 10.7 347.8 -151.4
O 69.4 442.5 34.1
H 73.6 -293.2 99.9
H -95.2 -271.2 138.7
H -127.7 -141.1 -75.0
H 40.4 -164.0 -115.0
H -19.8 95.7 -132.5
H 63.0 214.3 137.7
H 66.6 520.9 -22.3

Relaxed:
18
positions
N -85.5 -492.9 -84.7
C -58.6 -400.0 -21.4
C -25.2 -280.6 56.0
C -28.8 -155.6 -30.8
C 6.6 -32.1 48.1
O 34.2 -37.1 166.2
C 6.1 96.3 -27.3
C 36.9 211.4 32.9
C 35.7 338.1 -43.8
O 8.5 348.6 -160.6
O 69.4 442.5 34.1
H 73.6 -293.2 99.9
H -95.2 -271.2 138.7
H -127.7 -141.1 -75.0
H 40.4 -164.0 -115.0
H -19.8 95.7 -132.5
H 63.0 214.3 137.7
H 66.6 520.9 -22.3